Geometry and vibrations of CP(C)[C@@H]1OC[C@@H]2C[C@H](/N=N/c3cccnc3)O[C@@H]21, C13H18N3O2P (computed, gas phase, Å, at the energy minimum)

Vibrational wavenumbers, cm⁻¹: 19, 37, 52, 65, 86, 91, 128, 144, 157, 187, 206, 223, 226, 259, 276, 293, 327, 358, 389, 404, 406, 441, 518, 555, 599, 621, 672, 688, 704, 720, 729, 777, 794, 807, 828, 839, 847, 866, 879, 896, 912, 937, 952, 954, 975, 991, 992, 1009, 1017, 1028, 1040, 1056, 1056, 1079, 1107, 1121, 1140, 1148, 1214, 1220, 1226, 1242, 1258, 1272, 1277, 1298, 1308, 1320, 1325, 1333, 1348, 1352, 1359, 1369, 1381, 1391, 1456, 1459, 1470, 1477, 1486, 1487, 1506, 1513, 1570, 1624, 1636, 2930, 3011, 3033, 3040, 3068, 3083, 3085, 3102, 3108, 3122, 3125, 3126, 3126, 3153, 3175, 3182, 3198, 3211
Zero-point energy: 8.225 eV
Entropy at 298.15 K (vibrations below 60 cm^-1 counted as 60): 570.4 J/(mol K)
Rotational constants (GHz): 0.548, 0.234, 0.195

37
CP(C)[C@@H]1OC[C@@H]2C[C@H](/N=N/c3cccnc3)O[C@@H]21
C -1.6652 -1.5747 0.3968
P -0.5661 -2.8398 1.1389
C -0.9444 -2.5384 2.9126
C 1.0788 -1.9935 1.1051
O 1.0317 -0.6278 1.4951
C 2.2876 -0.0602 1.1396
C 2.8087 -0.8294 -0.0911
C 2.6947 -0.1110 -1.4344
C 1.2676 -0.4115 -1.8621
N 0.3746 0.5776 -1.2429
N -0.3836 1.1097 -2.0736
C -1.2806 2.0584 -1.4964
C -1.3989 2.3048 -0.1301
C -2.3313 3.2451 0.2712
C -3.0967 3.8940 -0.6973
N -2.9894 3.6643 -2.0067
C -2.0910 2.7531 -2.3864
O 0.9669 -1.6808 -1.3358
C 1.8156 -1.9957 -0.2250
H -1.5659 -1.5873 -0.6853
H -1.4355 -0.5784 0.7713
H -2.6915 -1.8340 0.6582
H -0.2688 -3.1211 3.5384
H -0.8517 -1.4835 3.1686
H -1.9613 -2.8716 3.1172
H 1.7065 -2.5589 1.8148
H 2.1272 0.9978 0.9417
H 2.9858 -0.1690 1.9754
H 3.8224 -1.1828 0.0826
H 3.3805 -0.5486 -2.1583
H 2.8884 0.9584 -1.3721
H 1.0964 -0.4328 -2.9384
H -0.7801 1.7641 0.5722
H -2.4743 3.4775 1.3163
H -3.8324 4.6319 -0.4047
H -2.0002 2.5556 -3.4470
H 2.2753 -2.9620 -0.4282